Conformers, computed (isolated molecules, atoms numbered as in the SMILES, hydrogens last, from a machine-learned potential, ±0.004 eV):

**COC(=O)C/C(=N/CS(C)(=O)=O)OC**

conformer: shape | relative energy (eV)
- 1: C1-O2-C3-O4 4°; O2-C3-C5-C6 91°; C3-C5-C6-N7 -1°; C6-N7-C8-S9 -87°; N7-C8-S9-C10 -58° | 0.000
- 2: C1-O2-C3-O4 -1°; O2-C3-C5-C6 -166°; C3-C5-C6-N7 103°; C6-N7-C8-S9 -97°; N7-C8-S9-C10 -63° | 0.003
- 3: C1-O2-C3-O4 4°; O2-C3-C5-C6 83°; C3-C5-C6-N7 -1°; C6-N7-C8-S9 89°; N7-C8-S9-C10 58° | 0.014
- 4: C1-O2-C3-O4 8°; O2-C3-C5-C6 71°; C3-C5-C6-N7 78°; C6-N7-C8-S9 97°; N7-C8-S9-C10 60° | 0.019
- 5: C1-O2-C3-O4 -1°; O2-C3-C5-C6 -174°; C3-C5-C6-N7 101°; C6-N7-C8-S9 102°; N7-C8-S9-C10 -62° | 0.035

**COCCC(=O)/N=C/C(N)=O**

- 1: C1-O2-C3-C4 -176°; O2-C3-C4-C5 55°; C3-C4-C5-O6 -139°; C4-C5-N7-C8 -111°; N7-C8-C9-N10 3° | 0.000
- 2: C1-O2-C3-C4 -177°; O2-C3-C4-C5 60°; C3-C4-C5-O6 66°; C4-C5-N7-C8 102°; N7-C8-C9-N10 -1° | 0.006
- 3: C1-O2-C3-C4 180°; O2-C3-C4-C5 -180°; C3-C4-C5-O6 -4°; C4-C5-N7-C8 -127°; N7-C8-C9-N10 0° | 0.045

**C=C[C@@H](OC(=O)Cc1ccc(Cl)cc1)C(C)C**

- 1: C1-C2-C3-O4 -3°; C2-C3-O4-C5 -91°; C3-O4-C5-O6 -4°; O4-C5-C7-C8 -80°; C5-C7-C8-C9 106° | 0.000
- 2: C1-C2-C3-O4 131°; C2-C3-O4-C5 -155°; C3-O4-C5-O6 5°; O4-C5-C7-C8 80°; C5-C7-C8-C9 87° | 0.014
- 3: C1-C2-C3-O4 131°; C2-C3-O4-C5 -128°; C3-O4-C5-O6 5°; O4-C5-C7-C8 77°; C5-C7-C8-C9 -94° | 0.014
- 4: C1-C2-C3-O4 111°; C2-C3-O4-C5 -82°; C3-O4-C5-O6 -7°; O4-C5-C7-C8 -75°; C5-C7-C8-C9 -74° | 0.016
- 5: C1-C2-C3-O4 -3°; C2-C3-O4-C5 -156°; C3-O4-C5-O6 6°; O4-C5-C7-C8 72°; C5-C7-C8-C9 -97° | 0.018